A relaxed molecule: calculated positions (Å); atoms in no particular order

atom	x (Å)	y (Å)	z (Å)
C1	0.563	1.138	-0.202
N2	1.858	1.954	1.655
H3	-1.215	0.894	-2.041
C4	3.228	-0.803	1.178
O5	0.033	2.228	-0.335
O6	1.978	-0.339	1.062
C7	-2.335	-0.176	-0.561
H8	0.515	-0.861	-0.418
H9	2.763	2.350	1.849
C10	-3.569	-0.848	-1.084
H11	-3.545	-1.222	-2.098
C12	-1.149	-0.031	-1.472
C13	-2.708	-1.542	-0.064
H14	-1.115	-0.865	-2.175
H15	-4.527	-0.467	-0.765
C16	1.877	1.031	0.581
H17	-2.112	-2.378	-0.402
H18	2.697	1.171	-0.128
N19	0.112	-0.002	-0.751
F20	3.188	-1.973	1.789
H21	-2.479	0.649	0.123
F22	3.818	-0.978	-0.014
F23	4.022	0.017	1.874
H24	1.188	2.684	1.453
H25	-3.085	-1.633	0.943

Bonds of each atom but hydrogen, with their lengths:
C1: O5 1.219, C16 1.533, N19 1.343
N2: H9 1.007, C16 1.416, H24 1.011
C4: O6 1.338, F20 1.321, F22 1.341, F23 1.337
O5: C1 1.219
O6: C4 1.338, C16 1.455
C7: C10 1.499, C12 1.503, C13 1.501, H21 1.081
C10: C7 1.499, H11 1.081, C13 1.504, H15 1.079
C12: H3 1.088, C7 1.503, H14 1.091, N19 1.453
C13: C7 1.501, C10 1.504, H17 1.081, H25 1.079
C16: C1 1.533, N2 1.416, O6 1.455, H18 1.093
N19: C1 1.343, H8 1.006, C12 1.453
F20: C4 1.321
F22: C4 1.341
F23: C4 1.337

Double bond: C1=O5

SMILES: N[C@@H](OC(F)(F)F)C(=O)NCC1CC1

Atoms in the order of the SMILES: N2, C16, O6, C4, F20, F23, F22, C1, O5, N19, C12, C7, C10, C13